Reaction energies, computed (gas phase, 298.15 K, ±3 kJ/mol)

{"reaction": "CS(=O)(=O)C(N)C(=O)NCN + water (O) -> CS(=O)(=O)C(N)C(=O)O + NCN", "type": "hydrolysis of the C(=O)-N bond", "heat_of_reaction_kj_per_mol": 47}
{"reaction": "CSc1nc(NC(C)=O)[nH]c1C(F)F + methane (C) -> ethane (CC) + CSc1nc(NC=O)[nH]c1C(F)F", "type": "exchange of groups with methane", "heat_of_reaction_kj_per_mol": 41}
{"reaction": "[O-][O+]=Cc1cccs1 + chlorine (ClCl) -> [O-][O+]=Cc1sccc1Cl + hydrogen chloride (Cl)", "type": "chlorination of the aromatic ring", "heat_of_reaction_kj_per_mol": -116}